Computed tautomers (gas phase, 298.15 K, from a machine-learned potential, ±0.4 kcal/mol)

tautomer A: tautomer B, ΔH (A to B) (kcal/mol), ΔG (A to B) (kcal/mol), B at equilibrium (%)
CC(=O)ON1CC1: C=C(O)ON1CC1, 23.5, 24.1, <1
Oc1csc(C2CC2)n1: O=C1CSC(C2CC2)=N1, -2.6, -2.9, >99
CSC1CCC(=O)N1: CSC1CCC(O)=N1, 11.1, 10.8, <1
CSC1CCC(=O)N1: CSC1CC=C(O)N1, 26.0, 26.0, <1
Clc1nn[nH]n1: Clc1nnn[nH]1, 2.3, 2.2, 2
COC(=O)C(N)C#N: COC(O)C(=N)C#N, 20.3, 20.5, <1
COC(=O)C(N)C#N: COC(O)=C(N)C#N, 14.0, 14.3, <1
COc1cc(N)n[nH]1: COc1cc(N)[nH]n1, -0.3, -0.5, 69
COc1cc(N)n[nH]1: COc1cc(=N)[nH][nH]1, 17.2, 17.9, <1
COc1cc(N)n[nH]1: COC1=NN=C(N)C1, 7.5, 7.8, <1
COc1cc(N)n[nH]1: COC1=NNC(=N)C1, 8.7, 9.1, <1
CC(=O)CC=C=CCN: C=C(O)CC=C=CCN, 11.7, 12.4, <1
CC(=O)CC=C=CCN: CC(O)=CC=C=CCN, 4.6, 6.0, <1
CC(=O)CC=C=CCN: CC(=O)C=CC=CCN, -17.1, -16.3, >99
CC(=O)CC=C=CCN: C=C(O)C=CC=CCN, -5.4, -4.1, >99
CC(=O)NCS(C)=O: C=C(O)NCS(C)=O, 23.4, 25.2, <1
CC(=O)NCS(C)=O: CC(O)=NCS(C)=O, 8.8, 10.2, <1